## Calculated isomers of C6H10N4O2 (isolated molecules, 298.15 K, from a machine-learned potential, ±2 kJ/mol)

isomer: ΔH relative to the lowest isomer listed (kJ/mol)
CCOc1nc(NC(C)=O)n[nH]1: 0.0
CCc1cc(NN)n(C(=O)O)n1: 66.3
CC(=O)Nc1c(N)coc1NN: 133.5
CCOc1ncnc(N(C)O)n1: 133.8
CC(C)ONc1cnc(O)nn1: 256.5
CC(C)/C(=N\O)c1nnoc1N: 281.0